**Deprotonation enthalpies, calculated (gas phase, 298.15 K, machine-learned potential, ±2 kJ/mol)**

CC1CCCCC1S(C)(=O)=O

{"ion_formed": "[CH2-]S(=O)(=O)C1CCCCC1C", "atom": "C", "deprotonation_enthalpy_kj_per_mol": 1529}
{"ion_formed": "CC1CCCC[C-]1S(C)(=O)=O", "atom": "C", "deprotonation_enthalpy_kj_per_mol": 1543}

CCC1CCCCC1C#N

{"ion_formed": "CCC1CCCC[C-]1C#N", "atom": "C", "deprotonation_enthalpy_kj_per_mol": 1566}